# Electron affinities of radicals, computed (gas phase, 298.15 K, machine-learned potential, ±0.6 kcal/mol)

radical: anion | electron affinity (kcal/mol)
- CCc1ccc2c(C[NH])c[nH]c2c1: CCc1ccc2c(C[NH-])c[nH]c2c1 | 19.6
- CCc1ccc2c([NH])c[nH]c2c1: CCc1ccc2c([NH-])c[nH]c2c1 | 23.3
- [CH2]C(=O)Nc1c[nH]c2cc(CC)ccc12: [CH2-]C(=O)Nc1c[nH]c2cc(CC)ccc12 | 39.5
- CCc1ccc2c(c1)[N]C=C2N: CCc1ccc2c(N)c[n-]c2c1 | 41.9
- CCc1ccc2c(C[O])c[nH]c2c1: CCc1ccc2c(C[O-])c[nH]c2c1 | 46.2
- CCc1ccc2c(c1)[N]C=C2OC: CCc1ccc2c(OC)c[n-]c2c1 | 47.0
- CCc1ccc2c(c1)[N]C=C2C1CC1: CCc1ccc2c(C3CC3)c[n-]c2c1 | 51.7
- CCc1ccc2c([N]C(C)=O)c[nH]c2c1: CCc1ccc2c([N-]C(C)=O)c[nH]c2c1 | 52.4
- CCc1ccc2c(c1)[N]C=C2F: CCc1ccc2c(F)c[n-]c2c1 | 55.3
- CCc1ccc2c(c1)[N]C=C2CN: CCc1ccc2c(CN)c[n-]c2c1 | 56.6
- CCc1ccc2c(c1)[N]C=C2NC(C)=O: CCc1ccc2c(NC(C)=O)c[n-]c2c1 | 58.1
- CCc1ccc2c(c1)[N]C=C2Cl: CCc1ccc2c(Cl)c[n-]c2c1 | 59.2
- CCc1ccc2c(c1)[N]C=C2CO: CCc1ccc2c(CO)c[n-]c2c1 | 60.2